**Computed geometry and vibrations of c1n[nH]c(OC[C@H]2C[C@H]3CC[C@H]3N2)n1, C9H14N4O (gas phase, Å, at the energy minimum)**

28
c1n[nH]c(OC[C@H]2C[C@H]3CC[C@H]3N2)n1
O 0.6956 -0.3385 -2.3075
H 4.8823 -1.4166 -1.4854
H -0.7623 2.0643 0.5540
H -0.4100 1.2528 -1.7644
C -2.2445 1.2499 2.5699
H -2.2878 2.3357 2.5061
C -2.9918 0.4408 1.4806
H -1.0166 -1.5196 -0.2979
C 1.9139 -0.8597 -2.2603
N 2.2449 -1.8684 -3.0811
H 0.7765 1.7547 1.3698
C -1.7409 -0.4629 1.3249
H 1.6888 -2.3129 -3.7868
N 2.9255 -0.5283 -1.4904
H -1.8537 -1.4329 1.8089
H 0.9553 -0.4348 0.3510
C 0.4493 0.7234 -1.3614
N -1.1524 -0.5622 -0.0101
C -0.1435 1.2915 1.0191
H -2.5322 0.9461 3.5745
C 0.1159 0.1798 0.0054
H -0.2654 0.2111 2.9064
H -3.1607 1.0089 0.5683
N 3.5420 -2.2309 -2.8635
C -0.9264 0.5814 2.1246
H 1.3243 1.3707 -1.3257
C 3.8935 -1.4011 -1.9076
H -3.9197 -0.0423 1.7786

Vibrational wavenumbers, cm⁻¹: 34, 45, 54, 75, 123, 171, 269, 288, 329, 363, 400, 442, 487, 544, 606, 613, 672, 682, 715, 750, 773, 778, 853, 890, 900, 905, 933, 940, 957, 968, 997, 1012, 1054, 1076, 1086, 1096, 1107, 1116, 1151, 1172, 1193, 1221, 1226, 1237, 1256, 1263, 1282, 1289, 1294, 1301, 1325, 1335, 1353, 1364, 1402, 1424, 1442, 1455, 1480, 1481, 1492, 1504, 1555, 1625, 3005, 3032, 3065, 3066, 3073, 3076, 3086, 3115, 3117, 3137, 3147, 3273, 3568, 3690
Zero-point energy: 149.6 kcal/mol
Entropy at 298.15 K (vibrations below 60 cm^-1 counted as 60): 458.6 J/(mol K)
Rotational constants (GHz): 2.263, 0.306, 0.296